## Bond lengths and angles (computed, gas phase, atoms numbered as in the SMILES, hydrogens last)

### O=C(O)C[C@H](c1ccccc1)c1ccncc1

bond: length (Å)
O1=C2: 1.203
C2-O3: 1.347
C2-C4: 1.505
C4-C5: 1.527
C5-C6: 1.518
C6:C7: 1.396
C7:C8: 1.389
C8:C9: 1.392
C9:C10: 1.389
C10:C11: 1.392
C5-C12: 1.512
C12:C13: 1.390
C13:C14: 1.393
C14:N15: 1.332
N15:C16: 1.338
C16:C17: 1.386
C11:C6: 1.393
C17:C12: 1.394
O3-H18: 0.966
C4-H19: 1.093
C4-H20: 1.089
C5-H21: 1.091
C7-H22: 1.083
C8-H23: 1.081
C9-H24: 1.081
C10-H25: 1.081
C11-H26: 1.082
C13-H27: 1.081
C14-H28: 1.083
C16-H29: 1.082
C17-H30: 1.082

angle: value (degrees)
O1-C2-O3: 122.7
O1-C2-C4: 125.5
O3-C2-C4: 111.8
C2-C4-C5: 111.4
C4-C5-C6: 110.7
C4-C5-C12: 113.0
C6-C5-C12: 110.7
C5-C6-C7: 120.6
C5-C6-C11: 120.5
C7-C6-C11: 119.0
C6-C7-C8: 120.6
C7-C8-C9: 120.1
C8-C9-C10: 119.7
C9-C10-C11: 120.2

### O=C[C@H](CCl)c1ccccc1

bond: length (Å)
O1=C2: 1.207
C2-C3: 1.514
C3-C4: 1.519
C4-Cl5: 1.783
C3-C6: 1.511
C6:C7: 1.395
C7:C8: 1.389
C8:C9: 1.391
C9:C10: 1.390
C10:C11: 1.391
C11:C6: 1.392
C2-H12: 1.104
C3-H13: 1.094
C4-H14: 1.085
C4-H15: 1.085
C7-H16: 1.083
C8-H17: 1.081
C9-H18: 1.081
C10-H19: 1.081
C11-H20: 1.082

angle: value (degrees)
O1-C2-C3: 124.1
C2-C3-C4: 110.1
C2-C3-C6: 108.7
C4-C3-C6: 113.5
C3-C4-Cl5: 110.6
C3-C6-C7: 119.8
C3-C6-C11: 121.0
C7-C6-C11: 119.2
C6-C7-C8: 120.5
C7-C8-C9: 120.0
C8-C9-C10: 119.8
C9-C10-C11: 120.1
C10-C11-C6: 120.5

### O=CC(c1ccccc1)c1ccccc1

bond: length (Å)
O1=C2: 1.205
C2-C3: 1.518
C3-C4: 1.512
C4:C5: 1.397
C5:C6: 1.389
C6:C7: 1.391
C7:C8: 1.390
C8:C9: 1.391
C3-C10: 1.520
C10:C11: 1.395
C11:C12: 1.390
C12:C13: 1.391
C13:C14: 1.389
C14:C15: 1.391
C9:C4: 1.393
C15:C10: 1.395
C2-H16: 1.106
C3-H17: 1.092
C5-H18: 1.082
C6-H19: 1.081
C7-H20: 1.081
C8-H21: 1.081
C9-H22: 1.082
C11-H23: 1.081
C12-H24: 1.081
C13-H25: 1.081
C14-H26: 1.081
C15-H27: 1.083

angle: value (degrees)
O1-C2-C3: 124.3
C2-C3-C4: 107.2
C2-C3-C10: 110.0
C4-C3-C10: 114.5
C3-C4-C5: 120.9
C3-C4-C9: 120.2
C5-C4-C9: 118.9
C4-C5-C6: 120.5
C5-C6-C7: 120.2
C6-C7-C8: 119.7
C7-C8-C9: 120.1
C8-C9-C4: 120.6
C3-C10-C11: 121.1
C3-C10-C15: 120.1

### O=[N+]([O-])C(c1ccccc1)c1ccccc1

bond: length (Å)
O1=N2: 1.218
N2-O3: 1.221
N2-C4: 1.520
C4-C5: 1.513
C5:C6: 1.392
C6:C7: 1.392
C7:C8: 1.389
C8:C9: 1.391
C9:C10: 1.388
C4-C11: 1.505
C11:C12: 1.396
C12:C13: 1.388
C13:C14: 1.393
C14:C15: 1.389
C15:C16: 1.392
C10:C5: 1.395
C16:C11: 1.392
C4-H17: 1.088
C6-H18: 1.081
C7-H19: 1.081
C8-H20: 1.081
C9-H21: 1.081
C10-H22: 1.082
C12-H23: 1.081
C13-H24: 1.081
C14-H25: 1.081
C15-H26: 1.080
C16-H27: 1.082

angle: value (degrees)
O1-N2-O3: 125.4
O1-N2-C4: 117.7
O3-N2-C4: 116.9
N2-C4-C5: 109.2
N2-C4-C11: 108.4
C5-C4-C11: 116.1
C4-C5-C6: 120.3
C4-C5-C10: 120.3
C6-C5-C10: 119.2
C5-C6-C7: 120.3
C6-C7-C8: 120.2
C7-C8-C9: 119.7
C8-C9-C10: 120.2
C9-C10-C5: 120.4